Enthalpies of isomers of C8H14O3 (computed, gas phase, 298.15 K, ±0.9 kJ/mol):

isomer	ΔH relative to the lowest isomer listed (kJ/mol)
CO[C@@H]1CC[C@@H](OC(C)=O)C1	0
CO[C@@H]1CC[C@H](OC(C)=O)C1	3